Isomers (calculated, isolated molecules, 298.15 K)

C10H19NO2 (±0.2 kcal/mol):

isomer: ΔH relative to the lowest isomer listed (kcal/mol)
- CC[C@H]1C[C@@H](C)C[C@H]2OOC[C@H]2N1: 0.0
- CC[C@H]1C[C@H](C)C[C@H]2OOC[C@H]2N1: 3.0
- CC[C@H]1C[C@H](C)C[C@@H]2OOC[C@H]2N1: 5.0
- CC[C@H]1C[C@H](C)C[C@H]2OOC[C@@H]2N1: 5.1

C15H19N3O4 (±0.3 kcal/mol):

- COC(=O)[C@H]1CO[C@@H]1CC1(C(=O)Nc2cnccn2)CCC1: 0.0
- COC(=O)[C@H]1CO[C@H]1CC1(C(=O)Nc2cnccn2)CCC1: 1.3

C9H15F2NO2S (±0.2 kcal/mol):

- CCC(F)(F)S[C@H]1CCCC[C@@H]1[N+](=O)[O-]: 0.0
- CCC(F)(F)S[C@H]1CCCC[C@H]1[N+](=O)[O-]: 1.0

C13H16N2O2 (±0.7 kcal/mol):

- COC(=O)CC(C)(C)c1cccc2n[nH]cc12: 0.0
- O=C(Oc1ccccc1)[C@]12CN[C@H]1CCCN2: 19.3

C10H9NO2S (±0.6 kcal/mol):

- CC(=O)Oc1cc2cccc(S)c2[nH]1: 0.0
- CC(=O)Oc1cccc2cc(S)[nH]c12: 0.6
- CS(=O)(=O)c1ccc2cnccc2c1: 15.4
- CS(=O)(=O)c1cncc2ccccc12: 16.7
- C=C/C=C(\C(N)=O)C(=O)c1cccs1: 22.3
- CS(=O)(=O)/C=C/c1ccc(C#N)cc1: 33.6
- C#C[C@H]1C[C@@H]1S(=O)(=O)c1ccccn1: 84.2
- C=C(/C=C/S)c1ccc([N+](=O)[O-])cc1: 92.6

C10H16F2 (±0.2 kcal/mol):

- FC(F)[C@H]1CCC[C@H]2CC[C@H]2C1: 0.0
- FC(F)[C@H]1CCC[C@H]2CC[C@@H]2C1: 0.8
- FC(F)[C@H]1CCC[C@@H]2CC[C@H]2C1: 1.1
- FC(F)[C@H]1CCC[C@@H]2CC[C@@H]2C1: 1.5